# Computed heats of reaction (isolated molecules, 298.15 K, from a machine-learned potential, ±0.7 kcal/mol)

reaction,type,ΔH (kcal/mol)
CCCS(=O)(=O)NC + C ⇌ CCC + CNS(C)(=O)=O,exchange of groups with methane,3.6
CCCS(=O)(=O)NC + ClCl ⇌ CCC(Cl)S(=O)(=O)NC + Cl,chlorination of a saturated carbon,-26.6
CCCS(=O)(=O)NCC#N + C ⇌ C#N + CCCS(=O)(=O)NCC,exchange of groups with methane,5.4
CCCS(=O)(=O)NCC#N + ClCl ⇌ CC(Cl)CS(=O)(=O)NCC#N + Cl,chlorination of a saturated carbon,-28.1
CCCS(=O)(=O)NCC(=O)O + CO ⇌ CCCS(=O)(=O)NCC(=O)OC + O,esterification with methanol,-5.3
CCCS(=O)(=O)NCC(=O)O + C ⇌ CCCS(=O)(=O)NCC + O=CO,exchange of groups with methane,8.4